Conformers, calculated (gas phase, atoms numbered as in the SMILES, hydrogens last, ±0.4 kJ/mol):

NCc1scnc1CCc1ccccc1B(O)O

conformer: shape | relative energy (kJ/mol)
1: H19-N1-C2-C3 -159°; N1-C2-C3-S4 83°; N6-C7-C8-C9 -69°; C7-C8-C9-C10 -84°; C8-C9-C10-C11 -85°; hydrogen bond O18-H···N1 2.06 Å | 0.0
2: H19-N1-C2-C3 65°; N1-C2-C3-S4 55°; N6-C7-C8-C9 -73°; C7-C8-C9-C10 -61°; C8-C9-C10-C11 94° | 8.2
3: H19-N1-C2-C3 65°; N1-C2-C3-S4 59°; N6-C7-C8-C9 -84°; C7-C8-C9-C10 -72°; C8-C9-C10-C11 -68° | 8.4
4: H19-N1-C2-C3 173°; N1-C2-C3-S4 -36°; N6-C7-C8-C9 -81°; C7-C8-C9-C10 -63°; C8-C9-C10-C11 94° | 12.6
5: H19-N1-C2-C3 -178°; N1-C2-C3-S4 105°; N6-C7-C8-C9 97°; C7-C8-C9-C10 -61°; C8-C9-C10-C11 -86° | 14.3

CC(=O)OCC(=O)c1ccccc1

1: C1-C2-O4-C5 173°; C2-O4-C5-C6 -75°; O4-C5-C6-O7 1°; C5-C6-C8-C9 2° | 0.0
2: C1-C2-O4-C5 -179°; C2-O4-C5-C6 62°; O4-C5-C6-O7 -153°; C5-C6-C8-C9 26° | 5.5
3: C1-C2-O4-C5 180°; C2-O4-C5-C6 -128°; O4-C5-C6-O7 -121°; C5-C6-C8-C9 18° | 5.7
4: C1-C2-O4-C5 180°; C2-O4-C5-C6 -179°; O4-C5-C6-O7 1°; C5-C6-C8-C9 0° | 8.1

Cc1c(O)nnn1COB(O[Si](C)(C)C)c1nnn[nH]1

1: C2-C3-O4-H24 -180°; N6-N7-C8-O9 106°; N7-C8-O9-B10 -84°; C8-O9-B10-O11 -6°; O9-B10-O11-Si12 156° | 0.0
2: C2-C3-O4-H24 -179°; N6-N7-C8-O9 100°; N7-C8-O9-B10 115°; C8-O9-B10-O11 3°; O9-B10-O11-Si12 -176° | 0.0
3: C2-C3-O4-H24 178°; N6-N7-C8-O9 -93°; N7-C8-O9-B10 -117°; C8-O9-B10-O11 175°; O9-B10-O11-Si12 -5° | 2.7
4: C2-C3-O4-H24 179°; N6-N7-C8-O9 -59°; N7-C8-O9-B10 -54°; C8-O9-B10-O11 -5°; O9-B10-O11-Si12 163° | 5.5
5: C2-C3-O4-H24 -5°; N6-N7-C8-O9 96°; N7-C8-O9-B10 -173°; C8-O9-B10-O11 175°; O9-B10-O11-Si12 -2° | 25.6

Cc1ccc([C@H]2CC[C@H]2O)cc1

1: C4-C5-C6-C7 172°; C8-C9-O10-H24 65° | 0.0
2: C4-C5-C6-C7 147°; C8-C9-O10-H24 155° | 2.6
3: C4-C5-C6-C7 19°; C8-C9-O10-H24 150° | 4.2
4: C4-C5-C6-C7 138°; C8-C9-O10-H24 -71° | 11.7
5: C4-C5-C6-C7 -157°; C8-C9-O10-H24 -69° | 13.6

Cc1ccc([C@H]2CC[C@@H]2O)cc1

1: C4-C5-C6-C7 133°; C8-C9-O10-H24 178° | 0.0
2: C4-C5-C6-C7 133°; C8-C9-O10-H24 86° | 3.0
3: C4-C5-C6-C7 -125°; C8-C9-O10-H24 -179° | 5.0
4: C4-C5-C6-C7 -35°; C8-C9-O10-H24 -173° | 13.4
5: C4-C5-C6-C7 -156°; C8-C9-O10-H24 70° | 16.5

Fc1nnnn1/C=N/c1ncnc2ccccc12

1: N5-N6-C7-N8 -180°; C7-N8-C9-N10 -22° | 0.0
2: N5-N6-C7-N8 2°; C7-N8-C9-N10 26° | 8.1